Relaxed molecules, calculated positions (Å). Atoms in no particular order

atom x y z
C1 1.051 -0.255 1.291
H2 -1.714 0.458 1.295
N3 -1.667 2.348 -1.223
O4 2.435 0.142 -1.116
C5 -0.920 -0.889 -0.204
C6 -1.788 1.407 -0.564
H7 -2.921 -0.174 0.183
H8 2.670 0.406 0.579
H9 2.694 0.299 -2.027
O10 0.362 -0.554 2.229
H11 -1.122 -1.162 -1.236
H12 -1.062 -1.759 0.433
C13 -1.901 0.199 0.255
O14 2.271 0.249 1.448
N15 1.105 -0.271 -1.231
C16 0.510 -0.445 -0.111

Bonds of each atom but hydrogen, with their lengths:
C1: O10 1.202, O14 1.329, C16 1.515
N3: C6 1.155
O4: H9 0.960, N15 1.397
C5: H11 1.086, H12 1.088, C13 1.535, C16 1.500
C6: N3 1.155, C13 1.464
O10: C1 1.202
C13: H2 1.088, C5 1.535, C6 1.464, H7 1.088
O14: C1 1.329, H8 0.969
N15: O4 1.397, C16 1.280
C16: C1 1.515, C5 1.500, N15 1.280

Double bonds: C1=O10, N15=C16
Triple bond: N3#C6

C16=N15 Z: C1 and O4 on the same side

SMILES: N#CCC/C(=N/O)C(=O)O

Atoms in the order of the SMILES: N3, C6, C13, C5, C16, N15, O4, C1, O10, O14

atom x y z
C1 1.397 -2.301 1.032
H2 5.370 -2.422 0.780
N3 -1.217 0.832 -0.995
H4 5.097 -1.627 2.353
H5 -2.591 3.570 -1.635
H6 0.535 1.694 -1.023
C7 2.749 -1.953 1.102
H8 -3.440 4.287 -0.240
O9 -3.885 -1.256 -0.548
O10 -1.888 -0.349 -0.621
C11 0.477 -1.453 0.449
H12 -4.867 0.857 -1.479
C13 0.034 0.782 -0.716
C14 0.889 -0.219 -0.086
H15 1.088 -3.251 1.445
H16 5.408 -3.375 2.279
H17 -3.353 1.231 -2.322
O18 -3.517 1.979 0.799
C19 -3.241 -0.285 -0.812
C20 -3.487 3.529 -1.015
H21 -4.344 3.705 -1.664
C22 -3.577 2.165 -0.393
O23 3.560 -2.858 1.695
H24 -0.558 -1.744 0.411
C25 4.937 -2.538 1.775
H26 4.214 -0.439 0.619
C27 2.244 0.112 -0.004
C28 3.177 -0.736 0.579
C29 -3.795 1.005 -1.354
H30 2.581 1.058 -0.407

Bonds of each atom but hydrogen, with their lengths:
C1: C7 1.398, C11 1.380, H15 1.081
N3: O10 1.409, C13 1.283
C7: C1 1.398, O23 1.352, C28 1.392
O9: C19 1.195
O10: N3 1.409, C19 1.368
C11: C1 1.380, C14 1.407, H24 1.076
C13: N3 1.283, H6 1.085, C14 1.459
C14: C11 1.407, C13 1.459, C27 1.397
O18: C22 1.208
C19: O9 1.195, O10 1.368, C29 1.505
C20: H5 1.090, H8 1.085, H21 1.089, C22 1.502
C22: O18 1.208, C20 1.502, C29 1.522
O23: C7 1.352, C25 1.416
C25: H2 1.091, H4 1.091, H16 1.085, O23 1.416
C27: C14 1.397, C28 1.389, H30 1.082
C28: C7 1.392, H26 1.079, C27 1.389
C29: H12 1.089, H17 1.088, C19 1.505, C22 1.522

Double bonds: N3=C13, O9=C19, O18=C22
Aromatic bonds: C1:C7, C1:C11, C7:C28, C11:C14, C14:C27, C27:C28

C13=N3 Z: C14 and O10 on the same side

SMILES: COc1ccc(/C=N\OC(=O)CC(C)=O)cc1

Atoms in the order of the SMILES: C25, O23, C7, C28, C27, C14, C13, N3, O10, C19, O9, C29, C22, C20, O18, C11, C1

atom x y z
H1 0.751 3.426 -0.612
H2 -1.938 -1.188 5.219
H3 1.742 1.909 -4.318
H4 0.739 -2.524 -0.626
H5 1.107 0.243 3.947
C6 0.981 1.353 -3.772
N7 -1.251 -0.527 4.896
H8 1.040 0.308 -4.074
C9 0.746 3.213 -1.680
O10 -1.447 -1.027 -3.215
C11 0.506 -0.314 3.239
H12 1.947 -0.147 1.664
C13 -0.753 -1.507 -2.339
P14 1.306 1.489 -1.972
H15 -0.550 -0.356 5.597
H16 -0.007 1.730 -4.035
H17 -1.641 -2.258 0.698
C18 0.977 -0.534 1.949
H19 1.438 3.902 -2.162
C20 -0.743 -0.798 3.625
H21 -1.088 0.921 -1.932
H22 1.750 -1.088 -0.463
H23 -2.484 -1.877 2.975
H24 -0.378 0.946 -0.302
C25 -1.029 -1.717 1.409
C26 -1.508 -1.503 2.691
C27 0.726 -1.460 -0.384
H28 -0.591 -2.591 -2.241
C29 0.222 -1.239 1.018
C30 -0.217 0.640 -1.338
H31 -0.256 3.385 -2.075
N32 -0.098 -0.805 -1.385

Bonds of each atom but hydrogen, with their lengths:
C6: H3 1.089, H8 1.089, P14 1.834, H16 1.090
N7: H2 1.007, H15 1.006, C20 1.395
C9: H1 1.089, P14 1.836, H19 1.089, H31 1.091
O10: C13 1.216
C11: H5 1.083, C18 1.391, C20 1.394
C13: O10 1.216, H28 1.100, N32 1.353
P14: C6 1.834, C9 1.836, C30 1.855
C18: C11 1.391, H12 1.083, C29 1.391
C20: N7 1.395, C11 1.394, C26 1.398
C25: H17 1.083, C26 1.385, C29 1.395
C26: C20 1.398, H23 1.083, C25 1.385
C27: H4 1.091, H22 1.092, C29 1.506, N32 1.453
C29: C18 1.391, C25 1.395, C27 1.506
C30: P14 1.855, H21 1.091, H24 1.092, N32 1.451
N32: C13 1.353, C27 1.453, C30 1.451

Double bond: O10=C13
Aromatic bonds: C11:C18, C11:C20, C18:C29, C20:C26, C25:C26, C25:C29

SMILES: CP(C)CN(C=O)Cc1ccc(N)cc1

Atoms in the order of the SMILES: C9, P14, C6, C30, N32, C13, O10, C27, C29, C18, C11, C20, N7, C26, C25